Distorted molecules, calculated positions (Å) and forces (eV/Å, ±0.009). Atoms in the order of the SMILES, hydrogens last

**Fc1ccc(/C=C/C(F)(F)F)cc1**

Energy above the relaxed shape: 1.277 eV

19
positions, forces
F 0.582 3.104 -3.153 0.189 -1.640 1.338
C 0.556 2.086 -2.180 -3.861 1.854 -1.816
C 1.636 1.687 -1.560 4.433 -1.170 0.802
C 1.535 0.642 -0.532 -1.575 3.118 -3.531
C 0.292 0.207 -0.245 -1.365 -0.568 2.004
C 0.237 -0.750 0.892 -0.679 -1.533 -0.411
C -0.887 -1.326 1.388 2.001 0.080 0.261
C -0.876 -2.352 2.465 0.233 -0.279 -1.329
F 0.367 -2.680 2.747 0.566 -0.865 0.487
F -1.534 -3.519 2.031 0.680 1.874 1.257
F -1.408 -1.857 3.583 -0.621 -0.796 -0.079
C -0.908 0.746 -0.887 2.478 -3.328 3.037
C -0.779 1.586 -1.851 2.469 3.353 -3.059
H 2.671 2.061 -1.926 -1.968 -0.585 0.886
H 2.407 0.276 -0.149 1.894 -0.970 1.266
H 1.206 -1.193 1.216 -0.778 0.683 -0.170
H -1.851 -1.055 1.151 -1.883 0.791 -0.846
H -1.827 0.316 -0.666 -1.488 -0.544 0.573
H -1.613 1.937 -2.388 -0.724 0.525 -0.672

**C=C(C)[C@H](F)CCC(=O)O**

Energy above the relaxed shape: 0.561 eV

21
positions, forces
C -0.012 -0.190 -2.052 -3.676 -0.503 -0.710
C 0.552 -0.709 -0.961 -0.295 -0.049 -0.045
C 2.010 -0.569 -0.640 0.017 0.032 -0.026
C -0.251 -1.489 0.040 -0.064 -0.046 0.000
F -1.482 -1.850 -0.506 0.033 -0.030 0.067
C -0.536 -0.741 1.334 -0.025 0.019 0.001
C -1.310 0.550 1.108 -0.008 -0.013 0.006
C -0.430 1.721 0.768 -0.047 0.001 -0.010
O 0.726 1.843 1.079 0.041 0.005 0.003
O -1.106 2.681 0.109 0.001 -0.023 0.012
H 0.581 0.369 -2.762 -0.156 0.013 -0.086
H -1.271 -0.357 -2.305 4.145 0.560 0.828
H 2.473 -1.550 -0.524 -0.009 -0.005 -0.011
H 2.526 -0.036 -1.435 0.015 0.006 -0.004
H 2.155 -0.016 0.289 -0.012 0.002 -0.010
H 0.270 -2.421 0.270 0.003 -0.001 -0.005
H -1.115 -1.408 1.972 0.009 0.006 -0.006
H 0.403 -0.525 1.844 0.013 0.005 0.004
H -2.066 0.432 0.335 0.007 0.002 -0.010
H -1.840 0.834 2.020 0.002 0.002 0.008
H -0.481 3.404 -0.026 0.007 0.018 -0.005